Calculated reaction enthalpies from bond strengths (gas phase, 298.15 K, bond dissociation enthalpies in kJ/mol, machine-learned potential, ±2 kJ/mol)

NCC1CC=CC(=O)C1 + ClCl (chlorine) → NCC1CC(=O)C=CC1Cl + Cl (hydrogen chloride): ΔH -125.1 kJ/mol
  broken: C-H in NCC1CC=CC(=O)C1 346.7, Cl-Cl in ClCl (chlorine) 242.0
  formed: C-Cl in NCC1CC(=O)C=CC1Cl 282.7, H-Cl in Cl (hydrogen chloride) 431.1